Bond strengths of C#CCNC(=O)OC[N+](=O)[O-], computed (gas phase, 298.15 K, machine-learned potential, ±0.02 eV)

{"bond": "C-N", "radicals_formed": "C#CCNC(=O)O[CH2] + O=[N+][O-]", "bond_dissociation_enthalpy_ev": 2.587}
{"bond": "C-H", "radicals_formed": "C#C[CH]NC(=O)OC[N+](=O)[O-] + hydrogen atom, [H]", "bond_dissociation_enthalpy_ev": 3.605}
{"bond": "C-N", "radicals_formed": "C#C[CH2] + [NH]C(=O)OC[N+](=O)[O-]", "bond_dissociation_enthalpy_ev": 3.660}
{"bond": "C-O", "radicals_formed": "C#CCNC([O])=O + [CH2][N+](=O)[O-]", "bond_dissociation_enthalpy_ev": 3.857}
{"bond": "C-O", "radicals_formed": "C#CCN[C]=O + [O]C[N+](=O)[O-]", "bond_dissociation_enthalpy_ev": 4.300}
{"bond": "C-H", "radicals_formed": "C#CCNC(=O)O[CH][N+](=O)[O-] + hydrogen atom, [H]", "bond_dissociation_enthalpy_ev": 4.327}
{"bond": "C-N", "radicals_formed": "C#CC[NH] + O=[C]OC[N+](=O)[O-]", "bond_dissociation_enthalpy_ev": 4.587}
{"bond": "N-H", "radicals_formed": "C#CC[N]C(=O)OC[N+](=O)[O-] + hydrogen atom, [H]", "bond_dissociation_enthalpy_ev": 4.768}
{"bond": "C-C", "radicals_formed": "[C]#C + [CH2]NC(=O)OC[N+](=O)[O-]", "bond_dissociation_enthalpy_ev": 5.060}
{"bond": "C-H", "radicals_formed": "[C]#CCNC(=O)OC[N+](=O)[O-] + hydrogen atom, [H]", "bond_dissociation_enthalpy_ev": 5.807}